**Bond dissociation enthalpy by substituent, computed (gas phase, 298.15 K, from a machine-learned potential, ±0.4 kcal/mol)**

| substituent | molecule | product | bond dissociation enthalpy (kcal/mol) |
| --- | --- | --- | --- |
| methylthio | CSCC(C)CCl | CSC[C](C)CCl + [H] | 94.7 |
| formyl | CC(CCl)CC=O | C[C](CCl)CC=O + [H] | 96.5 |
| hydroxy | CC(CO)CCl | C[C](CO)CCl + [H] | 95.9 |
| amino | CC(CN)CCl | C[C](CN)CCl + [H] | 95.4 |
| benzyl | CC(CCl)CCc1ccccc1 | C[C](CCl)CCc1ccccc1 + [H] | 94.9 |
| vinyl | C=CCC(C)CCl | C=CC[C](C)CCl + [H] | 95.6 |
| acetamido | CC(=O)NCC(C)CCl | C[C](CCl)CNC(C)=O + [H] | 96.1 |
| carbamoyl | CC(CCl)CC(N)=O | C[C](CCl)CC(N)=O + [H] | 95.3 |